**Conformers of CC(C)(COC(F)(F)F)[C@@]12COC[C@@H]1CCC[C@@](C)(Cl)C2 (calculated, isolated molecules, atoms numbered as in the SMILES, hydrogens last, ±0.1 kcal/mol)**

| conformer | shape | ΔE (kcal/mol) |
| --- | --- | --- |
| 1 | C1-C2-C4-O5 57°; C2-C4-O5-C6 -175°; C4-O5-C6-F7 -59°; C1-C2-C10-C11 -167° | 0.00 |
| 2 | C1-C2-C4-O5 56°; C2-C4-O5-C6 179°; C4-O5-C6-F7 60°; C1-C2-C10-C11 -51° | 0.42 |
| 3 | C1-C2-C4-O5 -169°; C2-C4-O5-C6 169°; C4-O5-C6-F7 60°; C1-C2-C10-C11 71° | 0.60 |
| 4 | C1-C2-C4-O5 -59°; C2-C4-O5-C6 -169°; C4-O5-C6-F7 -177°; C1-C2-C10-C11 -55° | 0.75 |
| 5 | C1-C2-C4-O5 66°; C2-C4-O5-C6 179°; C4-O5-C6-F7 60°; C1-C2-C10-C11 -42° | 1.19 |